**Bond dissociation enthalpies, computed (gas phase, 298.15 K, machine-learned potential, ±0.02 eV)**

O=S(=O)(CCl)NCF

bond: radicals formed, bond dissociation enthalpy (eV)
C-S: O=[S](=O)NCF + [CH2]Cl, 3.029
N-S: O=[S](=O)CCl + [NH]CF, 3.344
C-Cl: [CH2]S(=O)(=O)NCF + chlorine atom ([Cl]), 3.564
C-N: [NH]S(=O)(=O)CCl + [CH2]F, 4.213
C-H: O=S(=O)([CH]Cl)NCF + hydrogen atom ([H]), 4.267
C-H: O=S(=O)(CCl)N[CH]F + hydrogen atom ([H]), 4.389
N-H: O=S(=O)(CCl)[N]CF + hydrogen atom ([H]), 4.656
C-F: [CH2]NS(=O)(=O)CCl + fluorine atom ([F]), 4.875

Cc1ccc(CO)[nH]1

C-O: [CH2]c1ccc(C)[nH]1 + hydroxyl radical ([OH]), 3.443
C-H: Cc1ccc([CH]O)[nH]1 + hydrogen atom ([H]), 3.630
C-H: [CH2]c1ccc(CO)[nH]1 + hydrogen atom ([H]), 3.768
N-H: CC1=CC=C(CO)[N]1 + hydrogen atom ([H]), 3.826
O-H: Cc1ccc(C[O])[nH]1 + hydrogen atom ([H]), 4.573
C-C: Cc1cc[c][nH]1 + [CH2]O, 4.688
C-C: methyl radical ([CH3]) + OCc1cc[c][nH]1, 4.812
C-H: Cc1c[c]c(CO)[nH]1 + hydrogen atom ([H]), 5.169
C-H: Cc1[c]cc(CO)[nH]1 + hydrogen atom ([H]), 5.175

C[Si](C)(C)C1C=C1

C-Si: C[Si](C)C + [CH]1C=C1, 3.845
C-H: C[Si](C)(C)[C]1C=C1 + hydrogen atom ([H]), 3.959
C-Si: methyl radical ([CH3]) + C[Si](C)C1C=C1, 3.987
C-H: [CH2][Si](C)(C)C1C=C1 + hydrogen atom ([H]), 4.387
C-H: C[Si](C)(C)C1[C]=C1 + hydrogen atom ([H]), 4.674

NC(=S)CC(F)F

C-C: [CH2]C(N)=S + F[CH]F, 3.699
C-C: N[C]=S + [CH2]C(F)F, 3.742
C-H: NC(=S)[CH]C(F)F + hydrogen atom ([H]), 4.041
N-H: [NH]C(=S)CC(F)F + hydrogen atom ([H]), 4.187
C-N: amino radical ([NH2]) + FC(F)C[C]=S, 4.294
C-H: NC(=S)C[C](F)F + hydrogen atom ([H]), 4.430
C-F: NC(=S)C[CH]F + fluorine atom ([F]), 5.219

FCC1CCN=N1

C-C: [CH2]F + [CH]1CCN=N1, 3.385
C-H: FC[C]1CCN=N1 + hydrogen atom ([H]), 3.698
C-H: FCC1C[CH]N=N1 + hydrogen atom ([H]), 3.742
C-H: FCC1[CH]CN=N1 + hydrogen atom ([H]), 4.300
C-H: F[CH]C1CCN=N1 + hydrogen atom ([H]), 4.315
C-F: fluorine atom ([F]) + [CH2]C1CCN=N1, 4.884

CCC1CCCC(N)N1

C-C: ethyl radical ([CH2]C) + NC1CCC[CH]N1, 3.571
C-N: CCC1CCC[CH]N1 + amino radical ([NH2]), 3.604
C-C: methyl radical ([CH3]) + [CH2]C1CCCC(N)N1, 3.896
C-H: CCC1CCC[C](N)N1 + hydrogen atom ([H]), 3.936
C-H: CC[C]1CCCC(N)N1 + hydrogen atom ([H]), 3.959
N-H: CCC1CCCC(N)[N]1 + hydrogen atom ([H]), 4.097
C-H: CCC1C[CH]CC(N)N1 + hydrogen atom ([H]), 4.287
C-H: C[CH]C1CCCC(N)N1 + hydrogen atom ([H]), 4.293
C-H: CCC1[CH]CCC(N)N1 + hydrogen atom ([H]), 4.361
C-H: [CH2]CC1CCCC(N)N1 + hydrogen atom ([H]), 4.380
C-H: CCC1CC[CH]C(N)N1 + hydrogen atom ([H]), 4.384
N-H: CCC1CCCC([NH])N1 + hydrogen atom ([H]), 4.408

CC(=O)N=CC(F)(F)F

C-C: methyl radical ([CH3]) + O=[C]N=CC(F)(F)F, 3.012
C-N: acetyl radical (C[C]=O) + [N]=CC(F)(F)F, 3.334
C-C: [CH]=NC(C)=O + F[C](F)F, 4.034
C-H: [CH2]C(=O)N=CC(F)(F)F + hydrogen atom ([H]), 4.204
C-H: CC(=O)N=[C]C(F)(F)F + hydrogen atom ([H]), 4.359
C-F: CC(=O)N=C[C](F)F + fluorine atom ([F]), 4.876

OCC#CCCO

C-C: [CH2]C#CCO + [CH2]O, 3.325
C-O: hydroxyl radical ([OH]) + [CH2]C#CCCO, 3.508
C-H: O[CH]C#CCCO + hydrogen atom ([H]), 3.632
C-H: OCC#C[CH]CO + hydrogen atom ([H]), 3.929
C-H: O[CH]CC#CCO + hydrogen atom ([H]), 4.154
C-O: [CH2]CC#CCO + hydroxyl radical ([OH]), 4.171
O-H: [O]CCC#CCO + hydrogen atom ([H]), 4.601
O-H: [O]CC#CCCO + hydrogen atom ([H]), 4.603
C-C: [CH2]O + [C]#CCCO, 5.167
C-C: [C]#CCO + [CH2]CO, 5.474